Computed electron affinities of radicals (gas phase, 298.15 K, ±0.5 kcal/mol)

| radical | anion | electron affinity (kcal/mol) |
| --- | --- | --- |
| CC#C[CH]C(=O)NCOC(C)=O | CC#C[CH-]C(=O)NCOC(C)=O | 44.2 |
| CC#CCC(=O)[N]COC(C)=O | CC#CCC(=O)[N-]COC(C)=O | 71.1 |
| [CH2]C(=O)OCNC(=O)CC#CC | [CH2-]C(=O)OCNC(=O)CC#CC | 51.8 |